Calculated conformers (isolated molecules, atoms numbered as in the SMILES, hydrogens last, ±0.4 kJ/mol)

**CCSCP(C)C**

conformer,shape,relative energy (kJ/mol)
1,C1-C2-S3-C4 -73°; C2-S3-C4-P5 -71°; S3-C4-P5-C6 -175°,0.00
2,C1-C2-S3-C4 176°; C2-S3-C4-P5 -74°; S3-C4-P5-C6 -176°,0.61
3,C1-C2-S3-C4 -70°; C2-S3-C4-P5 -175°; S3-C4-P5-C6 -51°,2.59
4,C1-C2-S3-C4 -180°; C2-S3-C4-P5 179°; S3-C4-P5-C6 -52°,2.96
5,C1-C2-S3-C4 -177°; C2-S3-C4-P5 98°; S3-C4-P5-C6 -47°,3.20

**CO[C@@H]1Cc2cnncc2[C@@H](CCO)[C@@]1(S)C=O**

conformer,shape,relative energy (kJ/mol)
1,C1-O2-C3-C4 -98°; C10-C11-C12-C13 -138°; C11-C12-C13-O14 61°; C12-C13-O14-H32 -179°; C11-C15-S16-H33 -171°,0.00
2,C1-O2-C3-C4 -77°; C10-C11-C12-C13 73°; C11-C12-C13-O14 74°; C12-C13-O14-H32 55°; C11-C15-S16-H33 -167°,2.55
3,C1-O2-C3-C4 -103°; C10-C11-C12-C13 -65°; C11-C12-C13-O14 -173°; C12-C13-O14-H32 -173°; C11-C15-S16-H33 -172°,3.50
4,C1-O2-C3-C4 -71°; C10-C11-C12-C13 11°; C11-C12-C13-O14 69°; C12-C13-O14-H32 -174°; C11-C15-S16-H33 -169°,6.85
5,C1-O2-C3-C4 -100°; C10-C11-C12-C13 64°; C11-C12-C13-O14 -169°; C12-C13-O14-H32 68°; C11-C15-S16-H33 -171°,6.86

**CO[C@@H]1Cc2cnncc2[C@H](CCO)[C@@]1(S)C=O**

conformer,shape,relative energy (kJ/mol)
1,C1-O2-C3-C4 -70°; C10-C11-C12-C13 96°; C11-C12-C13-O14 50°; C12-C13-O14-H32 35°; C11-C15-S16-H33 -167°; hydrogen bond O14-H···O18 2.04 Å,0.00
2,C1-O2-C3-C4 -72°; C10-C11-C12-C13 179°; C11-C12-C13-O14 -53°; C12-C13-O14-H32 171°; C11-C15-S16-H33 171°,4.77
3,C1-O2-C3-C4 -87°; C10-C11-C12-C13 65°; C11-C12-C13-O14 52°; C12-C13-O14-H32 69°; C11-C15-S16-H33 164°,5.10
4,C1-O2-C3-C4 -83°; C10-C11-C12-C13 71°; C11-C12-C13-O14 55°; C12-C13-O14-H32 68°; C11-C15-S16-H33 75°,8.08

**CCC#CCCC#N**

conformer,shape,relative energy (kJ/mol)
1,C4-C5-C6-C7 180°,0.00
2,C4-C5-C6-C7 -62°,1.55
3,C4-C5-C6-C7 63°,2.21

**CN(C)[SiH2]OCc1ccc([N+](=O)[O-])cc1**

conformer,shape,relative energy (kJ/mol)
1,C1-N2-Si4-O5 87°; N2-Si4-O5-C6 -71°; Si4-O5-C6-C7 75°; O5-C6-C7-C8 -144°; C9-C10-N11-O12 -180°,0.00
2,C1-N2-Si4-O5 97°; N2-Si4-O5-C6 -59°; Si4-O5-C6-C7 -85°; O5-C6-C7-C8 153°; C9-C10-N11-O12 -1°,7.94
3,C1-N2-Si4-O5 80°; N2-Si4-O5-C6 177°; Si4-O5-C6-C7 178°; O5-C6-C7-C8 172°; C9-C10-N11-O12 179°,9.30
4,C1-N2-Si4-O5 76°; N2-Si4-O5-C6 -173°; Si4-O5-C6-C7 -88°; O5-C6-C7-C8 -24°; C9-C10-N11-O12 0°,11.18
5,C1-N2-Si4-O5 81°; N2-Si4-O5-C6 172°; Si4-O5-C6-C7 -91°; O5-C6-C7-C8 -24°; C9-C10-N11-O12 179°,11.40

**O=C(O)[C@H]1CC[C@@H](C(F)(F)F)CC1**

conformer,shape,relative energy (kJ/mol)
1,O1-C2-O3-H14 0°; O1-C2-C4-C5 -135°; C6-C7-C8-F9 61°; C2 on C4 axial; C8 on C7 equatorial,0.00
2,O1-C2-O3-H14 1°; O1-C2-C4-C5 -111°; C6-C7-C8-F9 57°,20.17
3,O1-C2-O3-H14 -1°; O1-C2-C4-C5 -23°; C6-C7-C8-F9 178°,21.83
4,O1-C2-O3-H14 1°; O1-C2-C4-C5 -93°; C6-C7-C8-F9 -173°,22.28
5,O1-C2-O3-H14 -1°; O1-C2-C4-C5 99°; C6-C7-C8-F9 178°,24.36